A distorted molecule, computed positions (Å), displacements from the relaxed shape (Å), forces (eV/Å, ±0.009) and work on the way back, half of force times distance (eV). Atoms in the order of the SMILES, hydrogens last

C#CCSCC=O

| atom | x (Å) | y (Å) | z (Å) | dx (Å) | dy (Å) | dz (Å) | Fx (eV/Å) | Fy (eV/Å) | Fz (eV/Å) | work (eV) |
| --- | --- | --- | --- | --- | --- | --- | --- | --- | --- | --- |
| C1 | 0.162 | -1.840 | -2.088 | 0.025 | 0.063 | -0.100 | 1.556 | -9.386 | -2.763 | 0.138 |
| C2 | 0.004 | -0.801 | -1.626 | 0.042 | -0.047 | 0.046 | -2.943 | 9.512 | 2.947 | 0.218 |
| C3 | -0.375 | 0.687 | -1.287 | -0.132 | 0.062 | -0.035 | 9.480 | -3.110 | -5.217 | 0.631 |
| S4 | 1.189 | 1.195 | -0.089 | 0.130 | -0.024 | 0.045 | -1.874 | -0.130 | -1.638 | 0.157 |
| C5 | 0.731 | 0.050 | 1.166 | 0.009 | -0.083 | -0.108 | -2.620 | 10.514 | 3.165 | 0.619 |
| C6 | -0.608 | 0.611 | 2.011 | -0.038 | 0.010 | 0.134 | -2.828 | -9.040 | -7.476 | 0.492 |
| O7 | -1.717 | 0.034 | 1.689 | -0.088 | -0.020 | 0.004 | 3.721 | 2.740 | 2.480 | 0.186 |
| H8 | 0.331 | -2.955 | -2.313 | 0.046 | -0.042 | -0.034 | -0.345 | 2.737 | 0.310 | 0.071 |
| H9 | -1.102 | 0.919 | -0.751 | 0.113 | 0.187 | 0.018 | -6.611 | 1.050 | 4.671 | 0.233 |
| H10 | -0.387 | 1.287 | -2.249 | -0.176 | -0.011 | -0.142 | 0.408 | -0.651 | 1.307 | 0.125 |
| H11 | 0.608 | -0.822 | 0.979 | -0.052 | 0.080 | 0.033 | -1.545 | -10.571 | -3.045 | 0.433 |
| H12 | 1.389 | 0.144 | 1.909 | -0.164 | -0.127 | -0.055 | 3.410 | 0.262 | 2.582 | 0.367 |
| H13 | -0.394 | 1.525 | 2.228 | 0.115 | -0.013 | -0.230 | 0.190 | 6.072 | 2.680 | 0.337 |

Sum of the work: 4.007 eV. Energy above the relaxed shape: 4.223 eV